Calculated positions (Å) and forces (kcal/mol/Å, ±0.2), distorted molecules. Atoms in the order of the SMILES, hydrogens last

# C/C=C\C=C\c1ccc(C)cc1

Energy above the relaxed shape: 55.0 kcal/mol

atom x y z Fx Fy Fz
C1 1.086 -3.685 -2.687 32.5 -52.3 -53.5
C2 2.322 -2.984 -2.294 -1.4 23.8 55.4
C3 2.296 -1.926 -1.375 37.3 -59.1 -72.2
C4 1.162 -1.259 -0.915 -17.3 55.0 51.0
C5 1.289 -0.140 -0.099 65.3 -28.4 -34.2
C6 0.281 0.644 0.410 -69.4 107.5 105.2
C7 -1.102 0.393 0.426 61.3 -152.0 -118.9
C8 -2.113 1.067 0.857 77.0 160.3 95.9
C9 -1.766 2.291 1.612 -29.0 -43.2 -1.7
C10 -2.805 3.087 2.363 -18.3 30.0 -80.8
C11 -0.434 2.613 1.785 -47.6 19.5 7.3
C12 0.524 1.861 1.277 117.1 -89.3 -95.6
H13 0.211 -3.271 -2.345 -42.4 23.8 27.8
H14 0.983 -3.618 -3.798 3.2 -8.7 13.6
H15 1.093 -4.788 -2.422 2.1 28.3 -7.0
H16 3.292 -3.435 -2.556 -13.2 10.3 -0.4
H17 3.297 -1.550 -1.214 -3.5 11.1 14.7
H18 0.129 -1.550 -1.070 7.4 -10.7 -10.3
H19 2.313 0.278 0.134 -22.8 -18.3 -9.1
H20 -1.342 -0.574 -0.198 1.5 37.2 29.1
H21 -3.062 0.895 0.861 -126.0 -40.9 -13.2
H22 -3.808 2.929 1.899 13.2 -3.9 14.3
H23 -2.627 4.166 2.156 1.1 -12.2 9.2
H24 -2.840 2.946 3.391 0.8 -11.4 41.0
H25 -0.217 3.514 2.277 10.0 22.4 18.0
H26 1.640 2.119 1.253 -39.2 1.1 14.3

Bond to hydrogen, length, relaxed length, force on H away from its neighbour:
C1–H13 1.027 1.087 55.0
C1–H14 1.118 1.091 -14.3
C1–H15 1.134 1.090 -29.1
C2–H16 1.101 1.083 -15.7
C3–H17 1.081 1.084 2.8
C4–H18 1.084 1.082 -2.7
C5–H19 1.130 1.086 -29.3
C7–H20 1.176 1.081 -46.4
C8–H21 0.964 1.082 131.2
C10–H22 1.116 1.088 -17.3
C10–H23 1.113 1.089 -13.4
C10–H24 1.038 1.090 42.1
C11–H25 1.049 1.082 29.7
C12–H26 1.146 1.082 -38.2

# CCC1=C[C@H](C(F)F)C1

Energy above the relaxed shape: 4.3 kcal/mol

atom x y z Fx Fy Fz
C1 1.116 2.071 1.254 28.2 -46.5 -29.2
C2 -0.236 1.451 1.436 -20.7 -20.9 -14.6
C3 -0.475 0.292 0.483 -0.2 19.0 1.6
C4 -0.784 -1.013 0.596 2.7 13.0 1.2
C5 -0.792 -1.244 -0.897 -2.8 -13.6 6.9
C6 0.318 -2.164 -1.344 -44.0 -8.0 -20.1
F7 0.054 -3.450 -0.969 5.5 4.9 11.3
F8 0.297 -2.213 -2.702 9.8 5.0 -10.9
C9 -0.468 0.275 -1.049 8.2 -14.7 9.4
H10 1.321 2.860 1.901 4.4 30.6 26.5
H11 1.301 2.406 0.231 -7.6 2.7 0.8
H12 1.891 1.283 1.405 -9.8 13.0 2.6
H13 -1.022 2.185 1.274 -2.8 4.0 -2.8
H14 -0.398 1.074 2.437 4.5 -0.6 8.7
H15 -0.937 -1.664 1.442 -0.9 -1.9 0.3
H16 -1.749 -1.589 -1.323 10.2 2.8 0.6
H17 1.288 -1.872 -1.019 19.4 2.6 8.3
H18 0.499 0.445 -1.522 0.9 3.9 -0.2
H19 -1.228 0.842 -1.564 -4.9 4.7 -0.5

Bond to hydrogen, length, relaxed length, force on H away from its neighbour:
C1–H10 1.041 1.088 40.5
C1–H11 1.092 1.089 -1.2
C1–H12 1.116 1.090 -15.6
C2–H13 1.088 1.093 5.1
C2–H14 1.082 1.090 7.6
C4–H15 1.078 1.081 1.5
C5–H16 1.103 1.090 -10.0
C6–H17 1.064 1.091 20.9
C9–H18 1.090 1.091 1.5
C9–H19 1.079 1.089 6.2